# Calculated tautomeric equilibria (isolated molecules, 298.15 K, ±0.4 kcal/mol)

tautomer A: tautomer B | ΔH (A to B) (kcal/mol) | ΔG (A to B) (kcal/mol) | B at equilibrium (%)
COC(=O)CCCSC: COC(O)=CCCSC | 26.3 | 25.1 | <1